Computed positions (Å) and forces (eV/Å, ±0.009), a distorted molecule. Atoms in the order of the SMILES, hydrogens last

C[Si](C)(C)c1ccn[nH]1

Energy above the relaxed shape: 8.143 eV

atom x y z Fx Fy Fz
C1 1.970 0.426 -0.844 4.352 2.309 -0.070
Si2 0.725 0.220 0.344 -1.343 -1.528 2.904
C3 0.556 1.677 1.397 0.107 -20.268 10.305
C4 0.998 -1.309 1.475 1.576 -3.085 -3.696
C5 -0.837 -0.082 -0.527 -2.646 -1.383 -2.571
C6 -1.026 -0.220 -1.962 -11.815 -4.073 13.431
C7 -2.629 -0.290 -2.027 2.775 -0.829 2.120
N8 -3.195 -0.455 -0.843 3.356 0.752 1.389
N9 -2.079 -0.314 0.086 -2.097 -0.590 1.988
H10 1.836 1.291 -1.450 -0.994 0.631 -0.851
H11 3.056 0.764 -0.522 -1.928 -1.558 -0.053
H12 1.944 -0.424 -1.436 0.655 -1.597 -1.441
H13 -0.464 1.287 2.201 2.999 1.308 -2.246
H14 1.371 1.605 1.986 2.621 0.637 2.169
H15 0.332 2.377 1.056 -5.715 19.400 -9.043
H16 1.928 -1.433 2.004 0.491 0.601 0.328
H17 0.261 -1.784 2.081 -0.982 0.191 0.313
H18 1.254 -2.386 0.582 -0.913 3.145 2.219
H19 -0.618 0.123 -2.649 7.438 5.136 -10.857
H20 -3.426 -0.347 -2.719 0.194 0.038 -1.756
H21 -2.413 -0.484 1.216 1.870 0.764 -4.585